**Computed enthalpies of isomers (gas phase, 298.15 K)**

**C10H18O (±0.2 kcal/mol)**

| isomer | enthalpy above the lowest of these (kcal/mol) |
| --- | --- |
| OCC[C@H]1CC[C@H]1C1CCC1 | 1.4 |
| OCC[C@H]1CC[C@@H]1C1CCC1 | 0.0 |

**C8H14N4O5 (±0.3 kcal/mol)**

| isomer | enthalpy above the lowest of these (kcal/mol) |
| --- | --- |
| O=C(N[C@H]1C[C@@H]([N+](=O)[O-])NCN1)[C@H](O)[C@@H]1CO1 | 4.0 |
| O=C(N[C@H]1C[C@H]([N+](=O)[O-])NCN1)[C@@H](O)[C@H]1CO1 | 1.2 |
| O=C(N[C@H]1C[C@H]([N+](=O)[O-])NCN1)[C@H](O)[C@H]1CO1 | 0.6 |
| O=C(N[C@H]1C[C@H]([N+](=O)[O-])NCN1)[C@H](O)[C@@H]1CO1 | 0.0 |

**C7H14OS (±0.19 kcal/mol)**

| isomer | enthalpy above the lowest of these (kcal/mol) |
| --- | --- |
| CO[C@H]1CCC[C@H]1SC | 1.7 |
| CO[C@H]1CCC[C@@H]1SC | 0.0 |

**C7H9F2NO2 (±0.2 kcal/mol)**

| isomer | enthalpy above the lowest of these (kcal/mol) |
| --- | --- |
| CC(=O)CCC(=O)/N=C\C(F)F | 1.5 |
| CC(=O)CCC(=O)/N=C/C(F)F | 0.0 |

**C16H29NOS (±0.8 kcal/mol)**

| isomer | enthalpy above the lowest of these (kcal/mol) |
| --- | --- |
| C1CCC(CS[C@H]2COCCC[C@H]3NCC[C@@H]32)CC1 | 4.6 |
| CC(C)[C@]12CNCC[C@H]1CC[C@@H]1SCCCC[C@H]1O2 | 1.7 |
| C1CCCC(C[C@H]2C[C@@H]3CNCO[C@H]3CS2)CCC1 | 0.1 |
| OCN[C@H]1CC[C@H]2CCSCC[C@@H]2[C@@H]2CCCC[C@H]21 | 0.0 |

**C11H12ClN (±0.6 kcal/mol)**

| isomer | enthalpy above the lowest of these (kcal/mol) |
| --- | --- |
| Clc1ccc([C@H]2C[N@]2C2CC2)cc1 | 12.0 |
| C#C[C@H](Cl)CCc1ccc(N)cc1 | 0.0 |